## Conformers, calculated (gas phase, atoms numbered as in the SMILES, hydrogens last, ±0.1 kcal/mol)

### C[S@@](=O)/C=C/[C@@H]1C[C@@H]1Oc1ccccc1

conformer: shape | relative energy (kcal/mol)
1: C1-S2-C4-C5 -113°; C4-C5-C6-C7 24°; C7-C8-O9-C10 -150°; C8-O9-C10-C11 6° | 0.00
2: C1-S2-C4-C5 108°; C4-C5-C6-C7 -159°; C7-C8-O9-C10 -147°; C8-O9-C10-C11 174° | 1.10
3: C1-S2-C4-C5 122°; C4-C5-C6-C7 -143°; C7-C8-O9-C10 82°; C8-O9-C10-C11 0° | 2.74
4: C1-S2-C4-C5 -114°; C4-C5-C6-C7 2°; C7-C8-O9-C10 77°; C8-O9-C10-C11 4° | 2.88
5: C1-S2-C4-C5 -119°; C4-C5-C6-C7 96°; C7-C8-O9-C10 80°; C8-O9-C10-C11 -179° | 3.69

### C[S@@](=O)/C=C/[C@@H]1C[C@H]1Oc1ccccc1

1: C1-S2-C4-C5 -117°; C4-C5-C6-C7 -150°; C7-C8-O9-C10 150°; C8-O9-C10-C11 178° | 0.00
2: C1-S2-C4-C5 -119°; C4-C5-C6-C7 -1°; C7-C8-O9-C10 152°; C8-O9-C10-C11 -3° | 1.06
3: C1-S2-C4-C5 124°; C4-C5-C6-C7 13°; C7-C8-O9-C10 152°; C8-O9-C10-C11 -1° | 2.35
4: C1-S2-C4-C5 -118°; C4-C5-C6-C7 92°; C7-C8-O9-C10 -81°; C8-O9-C10-C11 0° | 2.53

### COC/C=C(/C)P(C)C

1: C1-O2-C3-C4 -72°; O2-C3-C4-C5 130°; C4-C5-P7-C8 105° | 0.00
2: C1-O2-C3-C4 178°; O2-C3-C4-C5 -77°; C4-C5-P7-C8 -159° | 0.12
3: C1-O2-C3-C4 -73°; O2-C3-C4-C5 119°; C4-C5-P7-C8 -132° | 0.13
4: C1-O2-C3-C4 178°; O2-C3-C4-C5 134°; C4-C5-P7-C8 110° | 0.17
5: C1-O2-C3-C4 -179°; O2-C3-C4-C5 -104°; C4-C5-P7-C8 -152° | 0.38

### COC/C=C(\C)P(C)C

1: C1-O2-C3-C4 -175°; O2-C3-C4-C5 -133°; C4-C5-P7-C8 -120° | 0.00
2: C1-O2-C3-C4 179°; O2-C3-C4-C5 155°; C4-C5-P7-C8 -127° | 0.04
3: C1-O2-C3-C4 66°; O2-C3-C4-C5 61°; C4-C5-P7-C8 141° | 0.26

### FC(F)(F)c1nnn(Cc2ccc3cc4c(cc3c2)CCCC4)n1

1: F1-C2-C5-N6 165°; N7-N8-C9-C10 -102°; N8-C9-C10-C11 67° | 0.00
2: F1-C2-C5-N6 168°; N7-N8-C9-C10 96°; N8-C9-C10-C11 -65° | 0.00
3: F1-C2-C5-N6 145°; N7-N8-C9-C10 -97°; N8-C9-C10-C11 69° | 0.04
4: F1-C2-C5-N6 -42°; N7-N8-C9-C10 -99°; N8-C9-C10-C11 73° | 0.06
5: F1-C2-C5-N6 141°; N7-N8-C9-C10 92°; N8-C9-C10-C11 71° | 0.25

### CCN(c1ccn[nH]1)[C@@H]1C[C@H](N(O)/C=N/O)[C@@H](C(C)C)O1

1: C1-C2-N3-C4 61°; C2-N3-C4-C5 72°; C2-N3-C9-C10 172°; C10-C11-N12-O13 75°; C11-N12-O13-H34 -130°; hydrogen bond N8-H···O16 1.99 Å; hydrogen bond O13-H···N15 1.94 Å | 0.00
2: C1-C2-N3-C4 -62°; C2-N3-C4-C5 113°; C2-N3-C9-C10 -170°; C10-C11-N12-O13 -151°; C11-N12-O13-H34 124°; hydrogen bond N8-H···O21 2.21 Å; hydrogen bond O13-H···N7 2.10 Å | 0.46
3: C1-C2-N3-C4 -76°; C2-N3-C4-C5 61°; C2-N3-C9-C10 167°; C10-C11-N12-O13 -63°; C11-N12-O13-H34 -132°; hydrogen bond N8-H···O13 2.10 Å; hydrogen bond O13-H···N15 1.91 Å | 4.29
4: C1-C2-N3-C4 134°; C2-N3-C4-C5 99°; C2-N3-C9-C10 166°; C10-C11-N12-O13 -175°; C11-N12-O13-H34 133°; hydrogen bond N8-H···O16 2.22 Å; hydrogen bond O13-H···N15 1.93 Å | 4.38
5: C1-C2-N3-C4 68°; C2-N3-C4-C5 -96°; C2-N3-C9-C10 65°; C10-C11-N12-O13 72°; C11-N12-O13-H34 106°; hydrogen bond N8-H···O21 2.24 Å | 6.06